Computed proton affinities of NC(=O)CCCC(N)=O (gas phase, 298.15 K, ±2 kJ/mol):

ion formed,atom,proton affinity (kJ/mol)
NC(=O)CCCC(N)=[OH+],O,962